Isomers, calculated (isolated molecules, 298.15 K):

C15H26O2S (±0.03 eV)

isomer: enthalpy above the lowest of these (eV)
O[C@H]([C@H]1CCCCCSC1)[C@@H]1CC[C@H]2COC[C@H]21: 0.237
C1CC[C@H](S[C@H]2CCC[C@H]3CCOC[C@@H]3C2)OC1: 0.160
C/C(=C/C1CCCCC1)[C@H]1CC[C@H](S(C)(=O)=O)C1: 0.000
C1C[C@H](S[C@@H]2CCCO2)CC[C@H]2COCC[C@@H]2C1: 0.488
CCO[C@]1(O[C@H]2CCC[C@@H]2SC)CCC[C@@H]2C[C@@H]21: 0.870

C10H20OSi (±0.01 eV)

C[Si](C)(C)[C@H]1CC[C@H]2CCO[C@H]21: 0.000
C[Si](C)(C)[C@H]1CC[C@@H]2CCO[C@@H]21: 0.080
C[Si](C)(C)[C@H]1CC[C@@H]2CCO[C@H]21: 0.575
C[Si](C)(C)[C@H]1CC[C@H]2CCO[C@@H]21: 0.570

C16H25N3O2S (±0.04 eV)

N#CN[C@H]1CC[C@@H](/C=N/[C@H]2CCCCSC2)COC[C@H]1C=O: 1.470
O=S(=O)(N[C@]12CCCCCC[C@@H]1CCCN2)c1ccncc1: 0.000
O=S(=O)(Nc1[nH]ccc1/C=C/[C@H]1CCCNC1)C1CCCC1: 0.240
O=S(=O)(Nc1ccn[nH]1)[C@]12CCC[C@@H]3CCCC[C@H]3[C@H]1CC2: 0.426
CN[C@]1(C[C@]23CCCO[C@H]2[C@@H]3NC(C)=O)C[C@@H](C#N)CCS1: 0.808

C12H11NO2 (±0.03 eV)

CC(=O)Oc1cccc(/C=C/CC#N)c1: 0.606
NC(=O)Cc1cccc(-c2ccco2)c1: 0.000
COC(=O)/C=C/c1cccc(CC#N)c1: 0.588

C11H12ClNO (±0.03 eV)

O=C(N[C@H](Cl)C1CC1)c1ccccc1: 0.820
O=C1C[C@H](Cl)CCN1c1ccccc1: 0.066
O=C1C[C@H](c2ccccc2)CCN1Cl: 1.102
O=C1C[C@H](Cc2ccccc2)CN1Cl: 1.108
O=C1C[C@H](Cl)CN1Cc1ccccc1: 0.000

C7H11NO3 (±0.009 eV)

CN(C)[C@H](O)/C=C/C(=O)C=O: 0.005
CN(C)[C@H](O)/C=C\C(=O)C=O: 0.000

C7H5ClF2 (±0.02 eV)

FC(F)c1ccc(Cl)cc1: 0.000
Fc1ccc([C@H](F)Cl)cc1: 0.240
FC(F)c1cccc(Cl)c1: 0.009

C11H13NO (±0.02 eV)

C(=N\c1ccccc1)/[C@H]1CCOC1: 1.881
CC(=O)N1CCc2ccccc2C1: 0.421
c1cc2c(cn1)[C@H]1CCCC[C@H]1O2: 0.936
CC(=O)Nc1cccc2c1CCC2: 0.180
C#Cc1cnc(C(C)(C)C)c(O)c1: 2.560
O/N=C/c1ccc2c(c1)CCCC2: 2.064
CC(=O)c1ccc2c(c1)CNCC2: 0.877
Cc1c(C(N)=O)ccc2c1CCC2: 0.000